Calculated conformers of O/N=C/[C@H]1CCOC[C@@H]1B(O)O (isolated molecules, atoms numbered as in the SMILES, hydrogens last, machine-learned potential, ±0.4 kJ/mol)

| conformer | shape | energy above the lowest (kJ/mol) |
| --- | --- | --- |
| 1 | H13-O1-N2-C3 178°; N2-C3-C4-C5 138°; C8-C9-B10-O11 48°; C9-B10-O11-H23 -180°; C9-B10-O12-H24 -8°; C3 on C4 equatorial; B10 on C9 equatorial; hydrogen bond O12-H···N2 2.01 Å | 0.00 |
| 2 | H13-O1-N2-C3 180°; N2-C3-C4-C5 -126°; C8-C9-B10-O11 -77°; C9-B10-O11-H23 178°; C9-B10-O12-H24 9°; C3 on C4 equatorial; B10 on C9 equatorial | 6.55 |
| 3 | H13-O1-N2-C3 179°; N2-C3-C4-C5 120°; C8-C9-B10-O11 -51°; C9-B10-O11-H23 -177°; C9-B10-O12-H24 178°; C3 on C4 equatorial; B10 on C9 equatorial | 22.71 |
| 4 | H13-O1-N2-C3 179°; N2-C3-C4-C5 136°; C8-C9-B10-O11 -115°; C9-B10-O11-H23 -10°; C9-B10-O12-H24 -177°; hydrogen bond O11-H···N2 2.06 Å | 25.78 |
| 5 | H13-O1-N2-C3 1°; N2-C3-C4-C5 123°; C8-C9-B10-O11 -52°; C9-B10-O11-H23 -178°; C9-B10-O12-H24 0°; C3 on C4 equatorial; B10 on C9 equatorial | 34.67 |